# Vibrations (computed, gas phase, harmonic)

## CN(C)C(=S)Cc1ccncc1, C9H12N2S

Vibrational wavenumbers, cm⁻¹: 26, 35, 70, 79, 114, 152, 212, 248, 266, 313, 384, 400, 441, 476, 520, 522, 630, 678, 726, 765, 811, 848, 888, 894, 980, 996, 1008, 1010, 1083, 1093, 1106, 1119, 1142, 1166, 1174, 1217, 1240, 1246, 1265, 1306, 1346, 1374, 1440, 1446, 1452, 1478, 1480, 1498, 1501, 1518, 1531, 1562, 1609, 1646, 3038, 3047, 3052, 3107, 3118, 3118, 3151, 3168, 3173, 3185, 3191, 3196
Zero-point energy: 124.5 kcal/mol
Entropy at 298.15 K (vibrations below 60 cm^-1 counted as 60): 460.4 J/(mol K)
Rotational constants (GHz): 1.508, 0.505, 0.460

## CN(C)CC(=S)C(F)F, C5H9F2NS

Vibrational wavenumbers, cm⁻¹: 43, 51, 80, 137, 220, 251, 263, 276, 348, 362, 402, 455, 500, 534, 691, 770, 876, 982, 1060, 1070, 1090, 1123, 1137, 1176, 1204, 1212, 1259, 1306, 1340, 1372, 1395, 1401, 1446, 1470, 1487, 1493, 1506, 1507, 1520, 2954, 2958, 2982, 3068, 3080, 3084, 3111, 3127, 3132
Zero-point energy: 89.1 kcal/mol
Entropy at 298.15 K (vibrations below 60 cm^-1 counted as 60): 419.2 J/(mol K)
Rotational constants (GHz): 1.819, 0.954, 0.747

## CN(C)CC(=S)CN, C5H12N2S

Vibrational wavenumbers, cm⁻¹: 66, 87, 107, 167, 243, 256, 288, 299, 312, 383, 398, 418, 467, 547, 746, 868, 880, 938, 1000, 1054, 1069, 1076, 1122, 1141, 1163, 1203, 1234, 1266, 1304, 1312, 1335, 1386, 1429, 1445, 1465, 1479, 1483, 1492, 1506, 1506, 1520, 1641, 2955, 2959, 2969, 2984, 3062, 3078, 3081, 3114, 3124, 3127, 3504, 3598
Zero-point energy: 109.6 kcal/mol
Entropy at 298.15 K (vibrations below 60 cm^-1 counted as 60): 406.1 J/(mol K)
Rotational constants (GHz): 2.213, 1.189, 0.919

## CN(C)CC(=S)N(C)C, C6H14N2S

Vibrational wavenumbers, cm⁻¹: 45, 66, 77, 102, 148, 183, 249, 260, 271, 286, 344, 365, 407, 435, 447, 520, 600, 760, 872, 918, 1019, 1059, 1070, 1085, 1119, 1122, 1152, 1168, 1180, 1205, 1218, 1298, 1304, 1334, 1396, 1442, 1445, 1450, 1473, 1478, 1485, 1490, 1493, 1500, 1503, 1510, 1518, 1527, 1566, 2952, 2963, 3000, 3033, 3044, 3050, 3072, 3087, 3097, 3113, 3121, 3135, 3147, 3203
Zero-point energy: 127.2 kcal/mol
Entropy at 298.15 K (vibrations below 60 cm^-1 counted as 60): 441.9 J/(mol K)
Rotational constants (GHz): 1.872, 0.994, 0.760

## CN(C)CC(=S)c1ccc(C#N)cc1, C11H12N2S

Vibrational wavenumbers, cm⁻¹: 30, 55, 60, 80, 121, 135, 213, 220, 256, 259, 296, 320, 382, 384, 406, 421, 453, 490, 538, 552, 586, 652, 667, 741, 800, 838, 858, 877, 947, 974, 996, 1035, 1048, 1069, 1072, 1121, 1131, 1171, 1197, 1201, 1205, 1226, 1275, 1305, 1312, 1334, 1347, 1387, 1438, 1445, 1472, 1490, 1491, 1504, 1507, 1518, 1538, 1600, 1650, 2280, 2950, 2954, 2976, 3035, 3075, 3083, 3124, 3129, 3201, 3207, 3214, 3233
Zero-point energy: 130.3 kcal/mol
Entropy at 298.15 K (vibrations below 60 cm^-1 counted as 60): 491.2 J/(mol K)
Rotational constants (GHz): 1.025, 0.349, 0.283

## COC(=O)C(=S)CC(C)=O, C6H8O3S

Vibrational wavenumbers, cm⁻¹: 18, 43, 76, 99, 109, 153, 166, 184, 283, 298, 342, 389, 454, 525, 544, 629, 759, 825, 841, 848, 962, 996, 1045, 1136, 1183, 1185, 1214, 1227, 1284, 1347, 1360, 1400, 1436, 1474, 1480, 1486, 1498, 1505, 1764, 1775, 3044, 3048, 3068, 3112, 3119, 3151, 3167, 3188
Zero-point energy: 84.7 kcal/mol
Entropy at 298.15 K (vibrations below 60 cm^-1 counted as 60): 449.9 J/(mol K)
Rotational constants (GHz): 1.461, 0.881, 0.644